Enthalpies of isomers, calculated (isolated molecules, 298.15 K)

**C14H21BrF4O3 (±1.3 kJ/mol)**

isomer: relative enthalpy (kJ/mol)
CC(=O)[C@]1(C(C)(C)F)CCC[C@@](OCCBr)(OC(F)(F)F)C1: 0
CC(=O)[C@]1(C(C)(C)F)CCC[C@](OCCBr)(OC(F)(F)F)C1: 6

**C10H10OS (±2 kJ/mol)**

CCc1cc2ccc(S)cc2o1: 0
CC(=O)/C=C/C=C/c1cccs1: 81
O=C[C@H]1C[C@@H]1/C=C/c1cccs1: 153
C#Cc1cccc(OCSC)c1: 201
C#CCSCOc1ccccc1: 218
C#CCOc1cccc(SC)c1: 219

**C7H8F4O2 (±1 kJ/mol)**

O=C1[C@H](CF)CC[C@H]1OC(F)(F)F: 0
O=C1[C@H](CF)CC[C@@H]1OC(F)(F)F: 2

**C14H20N4O3S2 (±4 kJ/mol)**

NC[C@]1(C(N)=O)C[C@@]2(SCc3ccsc3)OC[C@]3(N)OC[C@@]32N1: 0
CS/C(=N\O)c1c(C)cccc1NC(=O)[C@H]1C[C@H](NO)SCN1: 175

**C7H9F3N4O3 (±1.1 kJ/mol)**

CO[C@H]1NCC[C@]1(Oc1nnno1)C(F)(F)F: 0
CO[C@H]1NCC[C@@]1(Oc1nnno1)C(F)(F)F: 0

**C11H9NO2 (±1 kJ/mol)**

COC(=O)/C=C/c1ccc(C#N)cc1: 0
COC(=O)/C=C\c1ccc(C#N)cc1: 20

**C5H7F3N2O2 (±0.9 kJ/mol)**

CN(/C=C/[N+](=O)[O-])CC(F)(F)F: 0
CN(/C=C\[N+](=O)[O-])CC(F)(F)F: 26

**C6H10N2O3 (±2 kJ/mol)**

CC(=O)CC(=N)OCC(N)=O: 0
CC(=O)NCC(=N)OCC=O: 57
CC(=O)C[C@H](N=O)NC(C)=O: 191
CC(=O)[C@H]1NCC[C@@H]1[N+](=O)[O-]: 299
CC(=O)[C@H]1CCN([N+](=O)[O-])C1: 347